# Bond strengths of O=CCC(O)B(O)O (calculated, gas phase, 298.15 K, ±1.9 kJ/mol)

| bond | radicals formed | bond dissociation enthalpy (kJ/mol) |
| --- | --- | --- |
| C-C | [CH]=O + [CH2]C(O)B(O)O | 357.1 |
| C-C | [CH2]C=O + O[CH]B(O)O | 304.1 |
| C-O | O=CC[CH]B(O)O + [OH] | 381.9 |
| C-B | O=CC[CH]O + O[B]O | 416.8 |
| B-O | O=CCC(O)[B]O + [OH] | 651.9 |
| C-H | O=[C]CC(O)B(O)O + [H] | 376.6 |
| C-H | O=C[CH]C(O)B(O)O + [H] | 375.4 |
| C-H | O=CC[C](O)B(O)O + [H] | 352.7 |
| O-H | [O]C(CC=O)B(O)O + [H] | 434.5 |
| O-H | [O]B(O)C(O)CC=O + [H] | 491.5 |